## Isomers of C11H12, computed (isolated molecules, 298.15 K, machine-learned potential, ±0.9 kJ/mol)

isomer	relative enthalpy (kJ/mol)
C#C[C@@H]1C=C[C@H](C(=C)C)C=C1	0.0
C#C[C@@H]1C=C[C@@H](C(=C)C)C=C1	0.7